## Computed bond strengths of OCN=Cc1ccco1 (isolated molecules, 298.15 K, ±0.02 eV)

bond	radicals formed	bond dissociation enthalpy (eV)
C-H	O[CH]N=Cc1ccco1 + hydrogen atom, [H]	3.042
C-N	[CH2]O + [N]=Cc1ccco1	3.337
C-O	hydroxyl radical, [OH] + [CH2]N=Cc1ccco1	3.398
C-H	OCN=[C]c1ccco1 + hydrogen atom, [H]	4.283
O-H	[O]CN=Cc1ccco1 + hydrogen atom, [H]	4.503
C-C	[CH]=NCO + [c]1ccco1	4.954
C-H	OCN=Cc1cc[c]o1 + hydrogen atom, [H]	5.201
C-H	OCN=Cc1c[c]co1 + hydrogen atom, [H]	5.202
C-H	OCN=Cc1[c]cco1 + hydrogen atom, [H]	5.236